**Isomers, computed (gas phase, 298.15 K)**

**C14H23N3 (±3 kJ/mol)**

isomer,relative enthalpy (kJ/mol)
C#CC(C)(C)[C@H]1[C@@H](NN)CCCC[C@]1(C)C#N,307
CC[C@H](CCc1cn(C)nn1)C[C@]12CC[C@H]1C2,261
NNc1ccccc1CCC[C@H]1CCCNC1,114
CC(C)(C)/C(=N/c1ccn[nH]1)C1CCCCC1,73
c1n[nH]cc1NC[C@H]1CC[C@@H]2CCCC[C@H]2C1,36
C[C@H]1C[C@@H](C)NC[C@H]1Nc1ccccc1CN,0

**C12H18N2O4 (±1.2 kJ/mol)**

isomer,relative enthalpy (kJ/mol)
COC(=O)[C@H]1[C@H]2CC[C@H](C=O)[C@@H]2NC[C@@H]1C(N)=O,19
COC(=O)[C@H]1[C@H]2CC[C@H](C=O)[C@H]2NC[C@H]1C(N)=O,5
COC(=O)[C@H]1[C@H]2CC[C@@H](C=O)[C@H]2NC[C@@H]1C(N)=O,4
COC(=O)[C@H]1[C@H]2CC[C@H](C=O)[C@H]2NC[C@@H]1C(N)=O,0

**C17H21Br2N2O2P (±1.4 kJ/mol)**

isomer,relative enthalpy (kJ/mol)
COC[P@](C)c1c([C@H](O)c2nccnc2Br)ccc(Br)c1C(C)C,1
COC[P@](C)c1c([C@@H](O)c2nccnc2Br)ccc(Br)c1C(C)C,0

**C16H27N2OPS3 (±1.4 kJ/mol)**

isomer,relative enthalpy (kJ/mol)
CP(C)[C@H]1CC[C@H]2[C@H](C1)[C@@H]1CCS[C@H]1N2C(=O)NC1CSSC1,85
CP(C)[C@H]1CC[C@H]2[C@@H](C1)[C@H]1CCS[C@@H]1N2C(=O)NC1CSSC1,55
CP(C)[C@H]1CC[C@H]2[C@H](C1)[C@H]1CCS[C@@H]1N2C(=O)NC1CSSC1,51
CP(C)[C@H]1CC[C@H]2[C@@H](C1)[C@@H]1CCS[C@@H]1N2C(=O)NC1CSSC1,0

**C11H18Cl2N5O4P (±1.4 kJ/mol)**

isomer,relative enthalpy (kJ/mol)
CCOC[P@](CCl)[C@]1(OC(=O)n2cnnn2)[C@H](Cl)CC[C@@H]1NO,24
CCOC[P@](CCl)[C@]1(OC(=O)n2cnnn2)[C@@H](Cl)CC[C@H]1NO,6
CCOC[P@](CCl)[C@]1(OC(=O)n2cnnn2)[C@@H](Cl)CC[C@@H]1NO,6
CCOC[P@](CCl)[C@]1(OC(=O)n2cnnn2)[C@H](NO)CC[C@H]1Cl,0

**C15H16S (±1.1 kJ/mol)**

isomer,relative enthalpy (kJ/mol)
CC(C)/C=C\c1cccc(-c2cccs2)c1,6
CC(C)/C=C/c1cccc(-c2cccs2)c1,0

**C5H7NO4 (±0.8 kJ/mol)**

isomer,relative enthalpy (kJ/mol)
CO[C@H]1C(=O)N[C@H]1C(=O)O,0
CO[C@H]1C(=O)N[C@@H]1C(=O)O,0

**C6H9F2N2P (±2 kJ/mol)**

isomer,relative enthalpy (kJ/mol)
CP(C)c1nccn1C(F)F,13
CP(C)c1cnc(C(F)F)[nH]1,2
CP(C)c1c[nH]c(C(F)F)n1,0